# Dissociation curves, calculated (gas phase, molecules kept rigid in the shapes that they have in contact, zero with the same shapes far apart, from a machine-learned potential, ±0.4 kJ/mol)

## O=CCC=S and CN, H···N

distance (Å)	interaction energy (kJ/mol)
1.90	-10
2.10	-18
2.30	-20
2.50	-19
2.70	-17
3.00	-13
3.30	-10
3.80	-6
4.30	-4
5.30	-2
6.30	-1
8.30	0

## CCCC=O and C1CCOC1, C···O

distance (Å)	interaction energy (kJ/mol)
2.44	-11
2.64	-21
2.84	-23
3.04	-22
3.24	-19
3.54	-15
3.84	-11
4.34	-7
4.84	-5
5.84	-2
6.84	-1
8.84	0

## CC=C=CCC and CC(C)=O, C···C

distance (Å)	interaction energy (kJ/mol)
2.86	-9
3.06	-16
3.26	-18
3.46	-17
3.66	-15
3.96	-12
4.26	-9
4.76	-5
5.26	-3
6.26	-1
7.26	-1
9.26	0

## N#CCCN and COC=O, C···O

distance (Å)	interaction energy (kJ/mol)
2.77	-16
2.97	-26
3.17	-28
3.37	-27
3.57	-24
3.87	-20
4.17	-16
4.67	-11
5.17	-7
6.17	-4
7.17	-2
9.17	-1

## C=C and O=S=O, C···S

distance (Å)	interaction energy (kJ/mol)
3.02	-5
3.22	-9
3.42	-10
3.62	-10
3.82	-9
4.12	-7
4.42	-5
4.92	-3
5.42	-2
6.42	-1
7.42	0
9.42	0

## CC(C)[C@@H](C)O and c1cc[nH]c1, O···H

distance (Å)	interaction energy (kJ/mol)
1.52	-10
1.72	-27
1.92	-31
2.12	-29
2.32	-25
2.62	-19
2.92	-14
3.42	-9
3.92	-6
4.92	-3
5.92	-2
7.92	-1